## Isomers of C18H24N2O3S, computed (gas phase, 298.15 K, machine-learned potential, ±1.4 kJ/mol)

isomer                                               relative enthalpy (kJ/mol)
O=C(N[C@@H]1CCCC[C@H]1OC(=O)[C@@H]1CCCCS1)c1ccncc1   0.0
O=C(N[C@@H]1CCCC[C@@H]1OC(=O)[C@H]1CCCCS1)c1ccncc1   1.1
O=C(N[C@@H]1CCCC[C@H]1OC(=O)[C@H]1CCCCS1)c1ccncc1    23.3
O=C(N[C@@H]1CCCC[C@@H]1OC(=O)[C@@H]1CCCCS1)c1ccncc1  14.7